# Conformers, calculated (isolated molecules, atoms numbered as in the SMILES, hydrogens last, machine-learned potential, ±0.4 kJ/mol)

## c1cc(/N=N/[C@@]23CCO[C@H]2O[C@H]2CCC[C@H]2C3)ccn1

{"conformer": "1", "shape": "C2-C3-N4-N5 -152°; N4-N5-C6-C7 -1°; N5 on C6 axial; C7 on C6 equatorial; O9 on C10 equatorial; C13 on C12 equatorial; C15 on C16 axial", "delta_e_kj_per_mol": 0.0}
{"conformer": "2", "shape": "C2-C3-N4-N5 4°; N4-N5-C6-C7 64°; N5 on C6 axial; C7 on C6 equatorial; O9 on C10 equatorial; C13 on C12 equatorial; C15 on C16 axial", "delta_e_kj_per_mol": 2.1}
{"conformer": "3", "shape": "C2-C3-N4-N5 178°; N4-N5-C6-C7 58°; N5 on C6 axial; C7 on C6 equatorial; O9 on C10 equatorial; C13 on C12 equatorial; C15 on C16 axial", "delta_e_kj_per_mol": 2.2}
{"conformer": "4", "shape": "C2-C3-N4-N5 12°; N4-N5-C6-C7 66°; N5 on C6 axial; C7 on C6 equatorial; O9 on C10 equatorial; C13 on C12 equatorial; C15 on C16 axial", "delta_e_kj_per_mol": 2.2}

## c1cc(/N=N/[C@@H]2C[C@@H]3CCC[C@H]3[C@@H]3SCNC[C@@H]32)c[nH]1

{"conformer": "1", "shape": "C2-C3-N4-N5 0°; N4-N5-C6-C7 2°; N5 on C6 equatorial; C9 on C8 equatorial; C11 on C12 equatorial; S14 on C13 equatorial; C17 on C18 axial; C12 on C13 axial; C6 on C18 equatorial", "delta_e_kj_per_mol": 0.0}
{"conformer": "2", "shape": "C2-C3-N4-N5 0°; N4-N5-C6-C7 -118°; N5 on C6 equatorial; C9 on C8 equatorial; C11 on C12 equatorial; S14 on C13 equatorial; C17 on C18 axial; C12 on C13 axial; C6 on C18 equatorial", "delta_e_kj_per_mol": 9.2}
{"conformer": "3", "shape": "C2-C3-N4-N5 0°; N4-N5-C6-C7 -119°", "delta_e_kj_per_mol": 15.3}

## c1cc(/N=N/[C@@H]2C[C@@H]3CCC[C@H]3[C@@H]3SCNC[C@H]32)c[nH]1

{"conformer": "1", "shape": "C2-C3-N4-N5 -1°; N4-N5-C6-C7 -110°; N5 on C6 equatorial; C9 on C8 equatorial; C11 on C12 equatorial; S14 on C13 equatorial; C17 on C18 equatorial; C12 on C13 equatorial; C6 on C18 equatorial", "delta_e_kj_per_mol": 0.0}
{"conformer": "2", "shape": "C2-C3-N4-N5 178°; N4-N5-C6-C7 -110°; N5 on C6 equatorial; C9 on C8 equatorial; C11 on C12 equatorial; S14 on C13 equatorial; C17 on C18 equatorial; C12 on C13 equatorial; C6 on C18 equatorial", "delta_e_kj_per_mol": 5.7}
{"conformer": "3", "shape": "C2-C3-N4-N5 0°; N4-N5-C6-C7 78°; N5 on C6 equatorial; C9 on C8 equatorial; C11 on C12 equatorial; S14 on C13 equatorial; C17 on C18 equatorial; C12 on C13 equatorial; C6 on C18 equatorial", "delta_e_kj_per_mol": 7.9}
{"conformer": "4", "shape": "C2-C3-N4-N5 -180°; N4-N5-C6-C7 83°; N5 on C6 equatorial; C9 on C8 equatorial; C11 on C12 equatorial; S14 on C13 equatorial; C17 on C18 equatorial; C12 on C13 equatorial; C6 on C18 equatorial", "delta_e_kj_per_mol": 13.6}

## c1cc(/N=N/[C@@H]2CC[C@@H]3CCCC[C@@H]3C2)no1

{"conformer": "1", "shape": "C2-C3-N4-N5 1°; N4-N5-C6-C7 -121°", "delta_e_kj_per_mol": 0.0}
{"conformer": "2", "shape": "C2-C3-N4-N5 3°; N4-N5-C6-C7 -111°", "delta_e_kj_per_mol": 0.8}
{"conformer": "3", "shape": "C2-C3-N4-N5 -1°; N4-N5-C6-C7 -126°", "delta_e_kj_per_mol": 1.0}
{"conformer": "4", "shape": "C2-C3-N4-N5 1°; N4-N5-C6-C7 62°", "delta_e_kj_per_mol": 6.9}

## c1cc(/N=N/[C@@H]2CC[C@H]3CSC[C@@H]3C2)sn1

{"conformer": "1", "shape": "C2-C3-N4-N5 -180°; N4-N5-C6-C7 -121°; N5 on C6 equatorial; C10 on C9 equatorial; C12 on C13 equatorial", "delta_e_kj_per_mol": 0.0}
{"conformer": "2", "shape": "C2-C3-N4-N5 2°; N4-N5-C6-C7 -122°; N5 on C6 equatorial; C10 on C9 equatorial; C12 on C13 equatorial", "delta_e_kj_per_mol": 9.0}
{"conformer": "3", "shape": "C2-C3-N4-N5 -1°; N4-N5-C6-C7 64°; N5 on C6 equatorial; C10 on C9 equatorial; C12 on C13 equatorial", "delta_e_kj_per_mol": 16.5}

## c1cc(/N=N/C2CCCC2)co1

{"conformer": "1", "shape": "C2-C3-N4-N5 0°; N4-N5-C6-C7 -118°", "delta_e_kj_per_mol": 0.0}
{"conformer": "2", "shape": "C2-C3-N4-N5 0°; N4-N5-C6-C7 119°", "delta_e_kj_per_mol": 0.1}
{"conformer": "3", "shape": "C2-C3-N4-N5 0°; N4-N5-C6-C7 -125°", "delta_e_kj_per_mol": 1.2}
{"conformer": "4", "shape": "C2-C3-N4-N5 0°; N4-N5-C6-C7 -125°", "delta_e_kj_per_mol": 1.3}
{"conformer": "5", "shape": "C2-C3-N4-N5 0°; N4-N5-C6-C7 -122°", "delta_e_kj_per_mol": 1.5}